**Calculated conformers (gas phase, atoms numbered as in the SMILES, hydrogens last, machine-learned potential, ±0.4 kJ/mol)**

CS(=O)(=O)[C@H]1CC[C@@H](CN)C1:

{"conformer": "1", "shape": "C1-S2-C5-C6 -178°; C7-C8-C9-N10 178°; C8-C9-N10-H23 -175°", "energy_above_the_lowest_kj_per_mol": 0.00}
{"conformer": "2", "shape": "C1-S2-C5-C6 -179°; C7-C8-C9-N10 -66°; C8-C9-N10-H23 -174°", "energy_above_the_lowest_kj_per_mol": 0.43}
{"conformer": "3", "shape": "C1-S2-C5-C6 69°; C7-C8-C9-N10 -65°; C8-C9-N10-H23 -173°", "energy_above_the_lowest_kj_per_mol": 1.05}
{"conformer": "4", "shape": "C1-S2-C5-C6 69°; C7-C8-C9-N10 179°; C8-C9-N10-H23 -172°", "energy_above_the_lowest_kj_per_mol": 2.85}
{"conformer": "5", "shape": "C1-S2-C5-C6 -179°; C7-C8-C9-N10 180°; C8-C9-N10-H23 58°", "energy_above_the_lowest_kj_per_mol": 2.95}

CS(=O)(=O)[C@H]1CC[C@H](Cl)C1:

{"conformer": "1", "shape": "C1-S2-C5-C6 69°", "energy_above_the_lowest_kj_per_mol": 0.00}
{"conformer": "2", "shape": "C1-S2-C5-C6 174°", "energy_above_the_lowest_kj_per_mol": 5.13}
{"conformer": "3", "shape": "C1-S2-C5-C6 63°", "energy_above_the_lowest_kj_per_mol": 5.48}
{"conformer": "4", "shape": "C1-S2-C5-C6 -56°", "energy_above_the_lowest_kj_per_mol": 8.51}
{"conformer": "5", "shape": "C1-S2-C5-C6 -66°", "energy_above_the_lowest_kj_per_mol": 12.53}

CS(=O)(=O)[C@H]1CC[C@H](N)C1:

{"conformer": "1", "shape": "C1-S2-C5-C6 66°; C7-C8-N9-H20 -177°", "energy_above_the_lowest_kj_per_mol": 0.00}
{"conformer": "2", "shape": "C1-S2-C5-C6 -179°; C7-C8-N9-H20 -178°", "energy_above_the_lowest_kj_per_mol": 0.82}
{"conformer": "3", "shape": "C1-S2-C5-C6 62°; C7-C8-N9-H20 -178°", "energy_above_the_lowest_kj_per_mol": 5.08}
{"conformer": "4", "shape": "C1-S2-C5-C6 173°; C7-C8-N9-H20 179°", "energy_above_the_lowest_kj_per_mol": 5.79}
{"conformer": "5", "shape": "C1-S2-C5-C6 -56°; C7-C8-N9-H20 66°", "energy_above_the_lowest_kj_per_mol": 6.70}

CS(=O)(=O)[C@H]1CC[C@@H](c2ccc(Cl)cc2)C1:

{"conformer": "1", "shape": "C1-S2-C5-C6 178°; C7-C8-C9-C10 -121°", "energy_above_the_lowest_kj_per_mol": 0.00}
{"conformer": "2", "shape": "C1-S2-C5-C6 68°; C7-C8-C9-C10 -121°", "energy_above_the_lowest_kj_per_mol": 1.57}
{"conformer": "3", "shape": "C1-S2-C5-C6 67°; C7-C8-C9-C10 61°", "energy_above_the_lowest_kj_per_mol": 1.70}
{"conformer": "4", "shape": "C1-S2-C5-C6 70°; C7-C8-C9-C10 59°", "energy_above_the_lowest_kj_per_mol": 1.74}

CS(=O)(=O)[C@H]1CC[C@@H](c2ccc([N+](=O)[O-])cc2)C1:

{"conformer": "1", "shape": "C1-S2-C5-C6 174°; C7-C8-C9-C10 -119°; C11-C12-N13-O14 -180°", "energy_above_the_lowest_kj_per_mol": 0.00}
{"conformer": "2", "shape": "C1-S2-C5-C6 66°; C7-C8-C9-C10 -120°; C11-C12-N13-O14 -179°", "energy_above_the_lowest_kj_per_mol": 1.40}

C[S@](=O)[C@@H]1CC[C@H](C#N)C1:

{"conformer": "1", "shape": "C1-S2-C4-C5 180°", "energy_above_the_lowest_kj_per_mol": 0.00}
{"conformer": "2", "shape": "C1-S2-C4-C5 -69°", "energy_above_the_lowest_kj_per_mol": 4.96}
{"conformer": "3", "shape": "C1-S2-C4-C5 -72°", "energy_above_the_lowest_kj_per_mol": 5.50}
{"conformer": "4", "shape": "C1-S2-C4-C5 178°", "energy_above_the_lowest_kj_per_mol": 7.40}
{"conformer": "5", "shape": "C1-S2-C4-C5 54°", "energy_above_the_lowest_kj_per_mol": 8.18}